# Reaction thermochemistry (calculated, isolated molecules, 298.15 K, from a machine-learned potential, ±0.7 kcal/mol)

reaction	ΔH (kcal/mol)	ΔG (kcal/mol)	log10 K
C=CCC(C=C)OCC=CCC + hydrogen ([H][H]) → C=CCC(CC)OCC=CCC	-29.6	-21.2	15.5